# Conformers, computed (isolated molecules, atoms numbered as in the SMILES, hydrogens last, from a machine-learned potential, ±0.004 eV)

## CN(C)[C@H]1CCC[C@H]2CCC[C@@H]21

| conformer | shape | relative energy (eV) |
| --- | --- | --- |
| 1 | C1-N2-C4-C5 -57°; N2 on C4 equatorial; C9 on C8 equatorial; C11 on C12 equatorial | 0.000 |
| 2 | C1-N2-C4-C5 -78°; N2 on C4 equatorial; C9 on C8 equatorial; C11 on C12 equatorial | 0.032 |
| 3 | C1-N2-C4-C5 152°; N2 on C4 equatorial; C9 on C8 equatorial; C11 on C12 equatorial | 0.111 |
| 4 | C1-N2-C4-C5 73° | 0.252 |
| 5 | C1-N2-C4-C5 -64° | 0.279 |

## CN(C)[C@H]1CCC[C@@H]2CCC[C@H]21

| conformer | shape | relative energy (eV) |
| --- | --- | --- |
| 1 | C1-N2-C4-C5 66°; N2 on C4 axial; C9 on C8 equatorial; C11 on C12 equatorial | 0.000 |
| 2 | C1-N2-C4-C5 -79°; N2 on C4 axial; C9 on C8 equatorial; C11 on C12 equatorial | 0.100 |
| 3 | C1-N2-C4-C5 65° | 0.140 |
| 4 | C1-N2-C4-C5 155° | 0.173 |
| 5 | C1-N2-C4-C5 156° | 0.225 |

## CN(C)[C@H]1CCC[C@@H]2CCC[C@@H]21

| conformer | shape | relative energy (eV) |
| --- | --- | --- |
| 1 | C1-N2-C4-C5 50°; N2 on C4 axial; C9 on C8 equatorial; C11 on C12 axial | 0.000 |
| 2 | C1-N2-C4-C5 -50° | 0.070 |
| 3 | C1-N2-C4-C5 158°; N2 on C4 axial; C9 on C8 equatorial; C11 on C12 axial | 0.098 |
| 4 | C1-N2-C4-C5 171° | 0.132 |

## CC(=O)C[C@H](CF)OC(C)=O

| conformer | shape | relative energy (eV) |
| --- | --- | --- |
| 1 | C1-C2-C4-C5 178°; C2-C4-C5-C6 -70°; C4-C5-C6-F7 -51°; C4-C5-O8-C9 -79°; C5-O8-C9-C10 -179° | 0.000 |
| 2 | C1-C2-C4-C5 -176°; C2-C4-C5-C6 -71°; C4-C5-C6-F7 -51°; C4-C5-O8-C9 -79°; C5-O8-C9-C10 -177° | 0.003 |
| 3 | C1-C2-C4-C5 172°; C2-C4-C5-C6 -68°; C4-C5-C6-F7 -50°; C4-C5-O8-C9 -158°; C5-O8-C9-C10 180° | 0.010 |
| 4 | C1-C2-C4-C5 -176°; C2-C4-C5-C6 -172°; C4-C5-C6-F7 61°; C4-C5-O8-C9 -150°; C5-O8-C9-C10 174° | 0.043 |
| 5 | C1-C2-C4-C5 108°; C2-C4-C5-C6 64°; C4-C5-C6-F7 170°; C4-C5-O8-C9 -82°; C5-O8-C9-C10 -177° | 0.067 |

## CC(=O)Oc1cccc(CO)c1

| conformer | shape | relative energy (eV) |
| --- | --- | --- |
| 1 | C1-C2-O4-C5 -179°; C2-O4-C5-C6 -121°; C8-C9-C10-O11 55°; C9-C10-O11-H21 54° | 0.000 |
| 2 | C1-C2-O4-C5 -180°; C2-O4-C5-C6 -59°; C8-C9-C10-O11 47°; C9-C10-O11-H21 55° | 0.010 |
| 3 | C1-C2-O4-C5 179°; C2-O4-C5-C6 -124°; C8-C9-C10-O11 -17°; C9-C10-O11-H21 172° | 0.041 |
| 4 | C1-C2-O4-C5 180°; C2-O4-C5-C6 60°; C8-C9-C10-O11 -163°; C9-C10-O11-H21 -176° | 0.043 |
| 5 | C1-C2-O4-C5 -179°; C2-O4-C5-C6 60°; C8-C9-C10-O11 -8°; C9-C10-O11-H21 177° | 0.051 |

## CC(=O)N[C@H](O)/C=C/Br

| conformer | shape | relative energy (eV) |
| --- | --- | --- |
| 1 | C1-C2-N4-C5 174°; C2-N4-C5-O6 -61°; N4-C5-O6-H15 65°; N4-C5-C7-C8 122°; hydrogen bond O6-H···O3 2.20 Å | 0.000 |
| 2 | C1-C2-N4-C5 178°; C2-N4-C5-O6 -59°; N4-C5-O6-H15 62°; N4-C5-C7-C8 -111°; hydrogen bond O6-H···O3 2.12 Å | 0.053 |
| 3 | C1-C2-N4-C5 173°; C2-N4-C5-O6 -63°; N4-C5-O6-H15 67°; N4-C5-C7-C8 -28°; hydrogen bond O6-H···O3 2.29 Å | 0.067 |
| 4 | C1-C2-N4-C5 -179°; C2-N4-C5-O6 54°; N4-C5-O6-H15 -58°; N4-C5-C7-C8 -121°; hydrogen bond O6-H···O3 2.05 Å | 0.095 |
| 5 | C1-C2-N4-C5 -174°; C2-N4-C5-O6 50°; N4-C5-O6-H15 -56°; N4-C5-C7-C8 137°; hydrogen bond O6-H···O3 2.02 Å | 0.108 |